## Bond strengths, computed (gas phase, 298.15 K, ±0.02 eV)

### C=COC(C=C)C1CO1

bond,radicals formed,bond dissociation enthalpy (eV)
C-O,C=C[O] + C=C[CH]C1CO1,2.136
C-C,C=C[CH]OC=C + [CH]1CO1,3.413
C-H,C=CO[C](C=C)C1CO1 + [H] (hydrogen atom),3.553
C-C,C=CO[CH]C1CO1 + [CH]=C (vinyl radical),4.145
C-O,[CH]=C (vinyl radical) + C=CC([O])C1CO1,4.384
C-H,C=COC(C=C)C1[CH]O1 + [H] (hydrogen atom),4.499
C-H,C=COC(C=C)[C]1CO1 + [H] (hydrogen atom),4.517
C-H,C=[C]OC(C=C)C1CO1 + [H] (hydrogen atom),4.717
C-H,C=[C]C(OC=C)C1CO1 + [H] (hydrogen atom),4.761
C-H,[CH]=CC(OC=C)C1CO1 + [H] (hydrogen atom),4.845
C-H,[CH]=COC(C=C)C1CO1 + [H] (hydrogen atom),4.892

### Fc1ccc(S)s1

bond,radicals formed,bond dissociation enthalpy (eV)
S-H,Fc1ccc([S])s1 + [H] (hydrogen atom),3.190
C-S,Fc1cc[c]s1 + [SH] (sulfanyl radical),4.001
C-H,Fc1c[c]c(S)s1 + [H] (hydrogen atom),5.038
C-H,Fc1[c]cc(S)s1 + [H] (hydrogen atom),5.103
C-F,[F] (fluorine atom) + Sc1cc[c]s1,5.349